**Conformers of C=CCC(=O)C(=O)Cc1ccc([N+](=O)[O-])cc1, computed (gas phase, atoms numbered as in the SMILES, hydrogens last, ±0.004 eV)**

conformer: shape | relative energy (eV)
- 1: C1-C2-C3-C4 101°; C2-C3-C4-O5 99°; C3-C4-C6-O7 -32°; C4-C6-C8-C9 -73°; C6-C8-C9-C10 -82° | 0.000
- 2: C1-C2-C3-C4 100°; C2-C3-C4-O5 -119°; C3-C4-C6-O7 28°; C4-C6-C8-C9 72°; C6-C8-C9-C10 -96° | 0.016
- 3: C1-C2-C3-C4 -126°; C2-C3-C4-O5 -5°; C3-C4-C6-O7 9°; C4-C6-C8-C9 79°; C6-C8-C9-C10 79° | 0.028
- 4: C1-C2-C3-C4 126°; C2-C3-C4-O5 4°; C3-C4-C6-O7 7°; C4-C6-C8-C9 80°; C6-C8-C9-C10 79° | 0.028
- 5: C1-C2-C3-C4 104°; C2-C3-C4-O5 91°; C3-C4-C6-O7 -5°; C4-C6-C8-C9 83°; C6-C8-C9-C10 -101° | 0.039